Isomers (computed, isolated molecules, 298.15 K)

C10H16N2O2 (±0.01 eV)

isomer	enthalpy above the lowest of these (eV)
C=C[C@]1(NO)C[C@H]1C(=O)[C@@H]1CCN1C	0.000
C=C[C@]1(NO)C[C@H]1C(=O)[C@H]1CCN1C	0.022
C=C[C@]1(NO)C[C@@H]1C(=O)[C@@H]1CCN1C	0.078
C=C[C@]1(NO)C[C@@H]1C(=O)[C@H]1CCN1C	0.159

C6H13NOS (±0.018 eV)

isomer	enthalpy above the lowest of these (eV)
COC/C=C/N(C)CS	0.000
COCCN(C)/C=C/S	0.028

C6H9N3O2 (±0.02 eV)

isomer	enthalpy above the lowest of these (eV)
CN(C)c1cc(=O)[nH]c(=O)[nH]1	0.000
Nc1nc(=O)[nH]cc1CCO	0.270
CC(=O)CNC(=O)NCC#N	0.639
COCc1c[nH]c(=O)nc1N	0.675
NCc1cc(CC(=O)O)[nH]n1	0.812
CC(=O)[C@H](N)C(=O)NCC#N	0.824
CC(=O)CNC(=O)[C@H](N)C#N	0.910
NCNC(=O)Nc1ccco1	0.974
CC(=O)Nc1cc(CO)[nH]n1	0.998
COCc1cc(C(N)=O)n[nH]1	1.234
CC(C)c1cc([N+](=O)[O-])[nH]n1	4.022
CN(C)c1ccc([N+](=O)[O-])[nH]1	4.124

C3H8O4SSi (±0.018 eV)

isomer	enthalpy above the lowest of these (eV)
CS(=O)(=O)[SiH2]CC(=O)O	0.000
CS(=O)(=O)[SiH2]OCC=O	0.194